Distorted molecules: computed positions (Å) and forces (kcal/mol/Å, ±0.2); atoms in the order of the SMILES, hydrogens last

## C=CCOCCF

Energy above the relaxed shape: 6.1 kcal/mol

Positions:
C1 1.854 1.704 -0.720
C2 1.615 0.392 -0.544
C3 0.558 -0.320 -1.270
O4 -0.271 -1.094 -0.321
C5 -1.112 -0.196 0.457
C6 -1.799 -1.048 1.491
F7 -0.877 -1.491 2.465
H8 2.668 2.225 -0.230
H9 1.197 2.321 -1.387
H10 2.246 -0.152 0.084
H11 -0.077 0.337 -1.877
H12 0.971 -1.089 -1.889
H13 -0.455 0.550 0.970
H14 -1.870 0.259 -0.162
H15 -2.205 -1.956 1.025
H16 -2.556 -0.501 1.957

Forces:
C1 -19.0 4.9 -12.1
C2 -0.6 52.3 -22.8
C3 -31.3 -25.1 25.7
O4 -6.3 37.8 -10.2
C5 37.6 -26.5 11.8
C6 37.7 -31.9 -14.5
F7 -13.6 10.6 -11.8
H8 -2.1 -3.3 -0.4
H9 16.3 -15.7 15.6
H10 17.4 -22.2 20.6
H11 3.2 0.2 3.4
H12 6.1 -8.7 -11.7
H13 -16.5 -7.0 -10.8
H14 -3.2 8.8 -7.6
H15 1.2 7.2 2.2
H16 -27.1 18.7 22.6

## COC(=O)[C@@H](O)C(=O)CCCl

Energy above the relaxed shape: 112.0 kcal/mol

Positions:
C1 -2.460 -0.469 1.601
O2 -1.546 0.484 1.041
C3 -0.175 0.395 1.398
O4 0.202 -0.434 2.142
C5 0.600 1.250 0.982
O6 1.909 1.124 1.072
C7 0.479 1.033 -0.730
O8 -0.006 1.995 -1.520
C9 1.336 -0.141 -1.364
C10 0.646 -0.828 -2.472
Cl11 -0.949 -1.730 -1.844
H12 -3.522 -0.303 1.339
H13 -2.068 -1.626 1.218
H14 -2.376 -0.549 2.719
H15 0.264 2.240 0.778
H16 2.056 0.306 1.576
H17 1.613 -0.896 -0.454
H18 2.253 0.317 -1.689
H19 1.183 -1.631 -2.837
H20 0.271 -0.005 -3.090

Forces:
C1 45.8 -90.4 7.9
O2 19.0 16.0 0.8
C3 -284.2 -195.3 117.4
O4 24.4 -80.9 51.5
C5 143.5 245.0 -256.2
O6 63.7 -12.4 45.6
C7 -37.6 93.4 -108.8
O8 57.4 -123.6 103.9
C9 -9.9 -20.1 104.5
C10 -69.5 29.2 32.0
Cl11 34.4 22.6 -10.0
H12 24.5 8.1 -8.5
H13 -33.1 74.1 20.9
H14 0.9 9.4 -23.9
H15 -6.2 24.7 25.9
H16 4.7 5.5 0.5
H17 -13.1 38.3 -51.5
H18 10.5 3.3 -6.0
H19 23.4 -25.8 -30.5
H20 1.5 -21.2 -15.4